Bond dissociation enthalpy by substituent (computed, isolated molecules, 298.15 K, machine-learned potential, ±0.5 kcal/mol)

substituent	molecule	product	bond dissociation enthalpy (kcal/mol)
bromo	CC(=O)NCC(C)CBr	[CH2]NC(C)=O + C[CH]CBr	80.5
tert-butyl	CC(=O)NCC(C)CC(C)(C)C	[CH2]NC(C)=O + C[CH]CC(C)(C)C	80.9
methyl	CCC(C)CNC(C)=O	C[CH]CC + [CH2]NC(C)=O	81.8
ethyl	CCCC(C)CNC(C)=O	C[CH]CCC + [CH2]NC(C)=O	81.8
H	CC(=O)NCC(C)C	[CH2]NC(C)=O + C[CH]C	82.2
cyclopropyl	CC(=O)NCC(C)CC1CC1	[CH2]NC(C)=O + C[CH]CC1CC1	82.2
chloro	CC(=O)NCC(C)CCl	[CH2]NC(C)=O + C[CH]CCl	82.3
vinyl	C=CCC(C)CNC(C)=O	C=CC[CH]C + [CH2]NC(C)=O	82.9
fluoro	CC(=O)NCC(C)CF	[CH2]NC(C)=O + C[CH]CF	83.3
aminomethyl	CC(=O)NCC(C)CCN	[CH2]NC(C)=O + C[CH]CCN	83.5
formyl	CC(=O)NCC(C)CC=O	[CH2]NC(C)=O + C[CH]CC=O	83.6
carboxy	CC(=O)NCC(C)CC(=O)O	[CH2]NC(C)=O + C[CH]CC(=O)O	83.6
acetoxy	CC(=O)NCC(C)COC(C)=O	[CH2]NC(C)=O + C[CH]COC(C)=O	83.7
benzyl	CC(=O)NCC(C)CCc1ccccc1	[CH2]NC(C)=O + C[CH]CCc1ccccc1	83.7
nitro	CC(=O)NCC(C)C[N+](=O)[O-]	[CH2]NC(C)=O + C[CH]C[N+](=O)[O-]	84.1
dimethylamino	CC(=O)NCC(C)CN(C)C	[CH2]NC(C)=O + C[CH]CN(C)C	84.3
ethynyl	C#CCC(C)CNC(C)=O	C#CC[CH]C + [CH2]NC(C)=O	84.3
methoxy	COCC(C)CNC(C)=O	C[CH]COC + [CH2]NC(C)=O	84.6
acetyl	CC(=O)CC(C)CNC(C)=O	C[CH]CC(C)=O + [CH2]NC(C)=O	84.9
hydroxy	CC(=O)NCC(C)CO	[CH2]NC(C)=O + C[CH]CO	87.2